Tautomers, calculated (isolated molecules, 298.15 K, ±2 kJ/mol)

tautomer A: tautomer B | ΔH (A to B) (kJ/mol) | ΔG (A to B) (kJ/mol) | B at equilibrium (%)
C=CC1=CC=CC(=O)C1: C=Cc1cccc(O)c1 | -62.1 | -60.7 | >99
C=C(O)Cc1cccc(Br)c1: CC(=O)Cc1cccc(Br)c1 | -46.2 | -49.1 | >99
CC(O)=Cc1cccc(Br)c1: CC(=O)Cc1cccc(Br)c1 | -29.1 | -32.2 | >99
CC(O)=Cc1cccc(C(N)=O)c1: CC(=O)Cc1cccc(C(N)=O)c1 | -30.2 | -32.4 | >99
C=C(O)Cc1cccc(C(N)=O)c1: CC(=O)Cc1cccc(C(N)=O)c1 | -48.1 | -50.4 | >99
C=C(O)Cc1cccc(C(=N)O)c1: CC(=O)Cc1cccc(C(N)=O)c1 | -95.8 | -99.3 | >99
CC(=O)Cc1cccc(C(=N)O)c1: CC(=O)Cc1cccc(C(N)=O)c1 | -49.7 | -50.8 | >99
CC(O)=Cc1cccc(OC(F)(F)F)c1: CC(=O)Cc1cccc(OC(F)(F)F)c1 | -37.5 | -40.2 | >99
C=C(O)Cc1cccc(OC(F)(F)F)c1: CC(=O)Cc1cccc(OC(F)(F)F)c1 | -46.0 | -48.6 | >99
CC(=O)C=C1C=CC=C(S)C1: CC(=O)Cc1cccc(S)c1 | -96.5 | -94.9 | >99
CC(=O)C=C1C=CCC(=S)C1: CC(=O)Cc1cccc(S)c1 | -119.0 | -120.4 | >99
C=C(O)CC1=CC(=S)CC=C1: CC(=O)Cc1cccc(S)c1 | -147.6 | -149.9 | >99
C=C(O)CC1=CC=CC(=S)C1: CC(=O)Cc1cccc(S)c1 | -146.8 | -149.1 | >99
C=C(O)Nc1cccc(-c2ccccc2)c1: CC(=O)Nc1cccc(-c2ccccc2)c1 | -100.4 | -102.8 | >99
CC(O)=Nc1cccc(-c2ccccc2)c1: CC(=O)Nc1cccc(-c2ccccc2)c1 | -41.1 | -42.9 | >99
CC(O)=Nc1cccc(C)c1: CC(=O)Nc1cccc(C)c1 | -43.7 | -46.0 | >99
C=C(O)Nc1cccc(C)c1: CC(=O)Nc1cccc(C)c1 | -101.3 | -104.1 | >99
CC(O)=Nc1cccc(C=O)c1: CC(=O)Nc1cccc(C=O)c1 | -41.8 | -44.3 | >99
C=C(O)Nc1cccc(C=O)c1: CC(=O)Nc1cccc(C=O)c1 | -101.7 | -104.5 | >99
CC(O)=Nc1cccc(CCl)c1: CC(=O)Nc1cccc(CCl)c1 | -39.7 | -41.7 | >99
C=C(O)Nc1cccc(CCl)c1: CC(=O)Nc1cccc(CCl)c1 | -100.2 | -102.6 | >99
C=C(O)Nc1cccc(Cc2ccccc2)c1: CC(=O)Nc1cccc(Cc2ccccc2)c1 | -99.4 | -102.2 | >99
CC(O)=Nc1cccc(Cc2ccccc2)c1: CC(=O)Nc1cccc(Cc2ccccc2)c1 | -39.1 | -41.9 | >99
C=C(O)Oc1cccc(N=C(C)O)c1: CC(=O)Nc1cccc(OC(C)=O)c1 | -142.8 | -146.9 | >99
CC(=O)Oc1cccc(N=C(C)O)c1: CC(=O)Nc1cccc(OC(C)=O)c1 | -37.8 | -40.3 | >99
C=C(O)Nc1cccc(OC(C)=O)c1: CC(=O)Nc1cccc(OC(C)=O)c1 | -101.3 | -103.8 | >99
C=C(O)Nc1cccc(OC(=C)O)c1: CC(=O)Nc1cccc(OC(C)=O)c1 | -202.9 | -208.0 | >99
C=C(O)Nc1cccc(OC(F)(F)F)c1: CC(=O)Nc1cccc(OC(F)(F)F)c1 | -99.7 | -101.9 | >99